Vibrations of COC(Cl)(CP(C)C)OC, C6H14ClO2P, calculated (gas phase, harmonic)

Frequencies (harmonic, cm-1): 28, 89, 105, 120, 138, 182, 190, 191, 208, 215, 227, 258, 272, 280, 352, 368, 381, 468, 597, 678, 712, 722, 738, 801, 832, 848, 900, 930, 970, 1027, 1095, 1135, 1185, 1185, 1204, 1223, 1245, 1291, 1312, 1318, 1333, 1451, 1465, 1467, 1476, 1477, 1480, 1483, 1500, 1508, 1518, 1519, 3024, 3030, 3042, 3057, 3060, 3112, 3114, 3117, 3122, 3126, 3140, 3150, 3163, 3168
Zero-point energy: 5.401 eV
Entropy at 298.15 K (vibrations below 60 cm^-1 counted as 60): 479.2 J/(mol K)
Rotational constants (GHz): 1.385, 0.642, 0.578